Effects of one substituent (computed, gas phase, 298.15 K, ±0.5 kcal/mol)

Bond dissociation enthalpy

{"substituent": "cyclopropyl", "molecule": "COC(=O)OCC1CC1", "product": "[CH2]OC(=O)OCC1CC1 + [H]", "bond_dissociation_enthalpy_kcal_per_mol": 99.7}
{"substituent": "allyl", "molecule": "C=CCCOC(=O)OC", "product": "[CH2]OC(=O)OCCC=C + [H]", "bond_dissociation_enthalpy_kcal_per_mol": 99.8}
{"substituent": "H", "molecule": "COC(=O)OC", "product": "[CH2]OC(=O)OC + [H]", "bond_dissociation_enthalpy_kcal_per_mol": 99.8}
{"substituent": "vinyl", "molecule": "C=CCOC(=O)OC", "product": "[CH2]OC(=O)OCC=C + [H]", "bond_dissociation_enthalpy_kcal_per_mol": 99.8}
{"substituent": "4-chlorophenyl", "molecule": "COC(=O)OCc1ccc(Cl)cc1", "product": "[CH2]OC(=O)OCc1ccc(Cl)cc1 + [H]", "bond_dissociation_enthalpy_kcal_per_mol": 99.9}
{"substituent": "methoxycarbonyl", "molecule": "COC(=O)COC(=O)OC", "product": "[CH2]OC(=O)OCC(=O)OC + [H]", "bond_dissociation_enthalpy_kcal_per_mol": 100.2}
{"substituent": "hydroxymethyl", "molecule": "COC(=O)OCCO", "product": "[CH2]OC(=O)OCCO + [H]", "bond_dissociation_enthalpy_kcal_per_mol": 100.2}
{"substituent": "methylsulfonyl", "molecule": "COC(=O)OCS(C)(=O)=O", "product": "[CH2]OC(=O)OCS(C)(=O)=O + [H]", "bond_dissociation_enthalpy_kcal_per_mol": 100.6}

{"substituent": "carbamoyl", "molecule": "CC(=O)Oc1ccc(C(N)=O)cc1", "product": "CC(=O)Oc1c[c]c(C(N)=O)cc1 + [H]", "bond_dissociation_enthalpy_kcal_per_mol": 111.0}
{"substituent": "vinyl", "molecule": "C=Cc1ccc(OC(C)=O)cc1", "product": "C=Cc1[c]cc(OC(C)=O)cc1 + [H]", "bond_dissociation_enthalpy_kcal_per_mol": 112.4}
{"substituent": "methoxy", "molecule": "COc1ccc(OC(C)=O)cc1", "product": "COc1[c]cc(OC(C)=O)cc1 + [H]", "bond_dissociation_enthalpy_kcal_per_mol": 112.7}
{"substituent": "ethyl", "molecule": "CCc1ccc(OC(C)=O)cc1", "product": "CCc1[c]cc(OC(C)=O)cc1 + [H]", "bond_dissociation_enthalpy_kcal_per_mol": 112.8}
{"substituent": "4-pyridyl", "molecule": "CC(=O)Oc1ccc(-c2ccncc2)cc1", "product": "CC(=O)Oc1c[c]c(-c2ccncc2)cc1 + [H]", "bond_dissociation_enthalpy_kcal_per_mol": 112.9}
{"substituent": "chloromethyl", "molecule": "CC(=O)Oc1ccc(CCl)cc1", "product": "CC(=O)Oc1c[c]c(CCl)cc1 + [H]", "bond_dissociation_enthalpy_kcal_per_mol": 113.4}
{"substituent": "acetoxy", "molecule": "CC(=O)Oc1ccc(OC(C)=O)cc1", "product": "CC(=O)Oc1[c]cc(OC(C)=O)cc1 + [H]", "bond_dissociation_enthalpy_kcal_per_mol": 113.9}
{"substituent": "bromo", "molecule": "CC(=O)Oc1ccc(Br)cc1", "product": "CC(=O)Oc1c[c]c(Br)cc1 + [H]", "bond_dissociation_enthalpy_kcal_per_mol": 114.2}

Deprotonation enthalpy

{"substituent": "dihydroxyboryl", "molecule": "O=C(O)C(Cl)CB(O)O", "product": "O=C(O)[C-](Cl)CB(O)O", "deprotonation_enthalpy_kcal_per_mol": 345.9}
{"substituent": "carbamoyl", "molecule": "NC(=O)CC(Cl)C(=O)O", "product": "NC(=O)C[C-](Cl)C(=O)O", "deprotonation_enthalpy_kcal_per_mol": 346.5}
{"substituent": "trifluoromethyl", "molecule": "O=C(O)C(Cl)CC(F)(F)F", "product": "O=C(O)[C-](Cl)CC(F)(F)F", "deprotonation_enthalpy_kcal_per_mol": 347.7}
{"substituent": "cyanomethyl", "molecule": "N#CCCC(Cl)C(=O)O", "product": "N#CCC[C-](Cl)C(=O)O", "deprotonation_enthalpy_kcal_per_mol": 347.9}
{"substituent": "formyl", "molecule": "O=CCC(Cl)C(=O)O", "product": "O=CC[C-](Cl)C(=O)O", "deprotonation_enthalpy_kcal_per_mol": 350.8}
{"substituent": "dimethylamino", "molecule": "CN(C)CC(Cl)C(=O)O", "product": "CN(C)C[C-](Cl)C(=O)O", "deprotonation_enthalpy_kcal_per_mol": 356.3}
{"substituent": "trimethylsilyl", "molecule": "C[Si](C)(C)CC(Cl)C(=O)O", "product": "C[Si](C)(C)C[C-](Cl)C(=O)O", "deprotonation_enthalpy_kcal_per_mol": 357.0}
{"substituent": "H", "molecule": "CC(Cl)C(=O)O", "product": "C[C-](Cl)C(=O)O", "deprotonation_enthalpy_kcal_per_mol": 360.8}